# Calculated bonds broken and formed (gas phase, 298.15 K, bond dissociation enthalpies in kJ/mol, ±2 kJ/mol)

CC(CBr)OC(=O)CC(=O)O + C (methane) → CC(=O)OC(C)CBr + CC(=O)O (acetic acid): ΔH -3.3 kJ/mol
  broken: C-C in CC(CBr)OC(=O)CC(=O)O 366.6, C-H in C (methane) 438.0
  formed: C-C in CC(=O)OC(C)CBr 395.3, C-H in CC(=O)O (acetic acid) 412.6

COc1cc(C(N)=O)no1 + F (hydrogen fluoride) → COc1cc(F)no1 + NC=O (formamide): ΔH 88.0 kJ/mol
  broken: C-C in COc1cc(C(N)=O)no1 443.0, F-H in F (hydrogen fluoride) 570.3
  formed: C-F in COc1cc(F)no1 532.7, C-H in NC=O (formamide) 392.6

O=C(CCF)CC(O)B(O)O + Cl (hydrogen chloride) → O=C(Cl)CCF + CC(O)B(O)O: ΔH 10.2 kJ/mol
  broken: C-C in O=C(CCF)CC(O)B(O)O 351.5, Cl-H in Cl (hydrogen chloride) 431.1
  formed: C-Cl in O=C(Cl)CCF 352.3, C-H in CC(O)B(O)O 420.1